Calculated conformers of O=S(=O)(c1ccccc1F)[C@H]1CS[C@H](/C=C/[C@@H]2CCCCS2)C1 (isolated molecules, atoms numbered as in the SMILES, hydrogens last, machine-learned potential, ±0.1 kcal/mol)

{"conformer": "1", "shape": "O1-S2-C4-C5 4°; O1-S2-C11-C12 -68°; S13-C14-C15-C16 120°; C15-C16-C17-C18 8°; C16 on C17 equatorial", "delta_e_kcal_per_mol": 0.00}
{"conformer": "2", "shape": "O1-S2-C4-C5 11°; O1-S2-C11-C12 180°; S13-C14-C15-C16 119°; C15-C16-C17-C18 -120°; C16 on C17 equatorial", "delta_e_kcal_per_mol": 0.12}
{"conformer": "3", "shape": "O1-S2-C4-C5 4°; O1-S2-C11-C12 -71°; S13-C14-C15-C16 -118°; C15-C16-C17-C18 -122°; C16 on C17 equatorial", "delta_e_kcal_per_mol": 0.81}
{"conformer": "4", "shape": "O1-S2-C4-C5 -3°; O1-S2-C11-C12 -52°; S13-C14-C15-C16 -7°; C15-C16-C17-C18 -125°; C16 on C17 equatorial", "delta_e_kcal_per_mol": 1.23}
{"conformer": "5", "shape": "O1-S2-C4-C5 -144°; O1-S2-C11-C12 -51°; S13-C14-C15-C16 120°; C15-C16-C17-C18 7°; C16 on C17 equatorial", "delta_e_kcal_per_mol": 1.91}